Distorted molecules, calculated positions (Å) and forces (eV/Å, ±0.009). Atoms in the order of the SMILES, hydrogens last

## O=[N+]([O-])[C@H]1[C@H]2CCC[C@H]21

Energy above the relaxed shape: 2.356 eV

atom x y z Fx Fy Fz
O1 0.234 1.509 2.153 0.451 2.528 0.401
N2 -0.304 0.474 1.881 7.936 -0.792 -1.736
O3 -1.327 0.105 2.186 -7.160 -2.185 1.752
C4 0.702 -0.530 1.219 -4.860 -0.033 3.707
C5 0.180 -1.310 0.090 -2.666 1.580 -2.311
C6 -1.073 -0.752 -0.796 1.318 3.702 10.584
C7 -0.778 0.711 -0.939 0.065 2.532 -1.975
C8 0.792 0.894 -0.904 -1.191 1.450 1.406
C9 1.227 -0.262 0.011 6.206 1.280 -6.147
H10 1.195 -1.112 1.927 0.789 -0.263 1.423
H11 0.350 -2.321 -0.030 0.606 -1.811 0.153
H12 -2.014 -0.921 -0.266 0.109 0.002 -0.019
H13 -1.118 -1.152 -1.615 -0.050 -4.714 -8.736
H14 -1.179 1.145 -1.939 0.623 -0.854 1.458
H15 -1.255 1.373 -0.206 0.154 -0.488 0.090
H16 1.091 1.954 -0.528 -0.517 -1.896 -0.365
H17 1.176 0.837 -1.914 0.345 -0.535 -0.049
H18 2.351 -0.554 -0.149 -2.155 0.499 0.360

## COC[C@H](C)CN

Energy above the relaxed shape: 1.757 eV

atom x y z Fx Fy Fz
C1 -1.642 0.870 -2.129 -0.011 0.028 0.056
O2 -0.546 0.219 -1.531 0.069 -0.038 0.045
C3 -0.846 -0.193 -0.213 -0.128 -0.082 0.169
C4 0.350 -0.910 0.382 0.317 -1.197 -2.535
C5 0.079 -1.507 1.670 -0.230 6.823 4.173
C6 1.627 -0.086 0.222 0.040 -0.040 0.416
N7 1.446 1.271 0.743 0.008 -0.017 -0.023
H8 -1.342 1.162 -3.131 0.004 -0.003 -0.002
H9 -1.927 1.763 -1.562 -0.003 -0.010 -0.016
H10 -2.511 0.208 -2.190 0.007 -0.005 -0.002
H11 -1.719 -0.858 -0.217 0.018 0.009 -0.005
H12 -1.098 0.681 0.402 0.015 -0.008 0.045
H13 0.493 -1.842 -0.172 0.217 0.279 -1.211
H14 0.025 -0.312 2.428 0.057 -2.811 -1.528
H15 -0.881 -1.758 1.959 -1.774 -1.353 -0.074
H16 0.852 -1.861 2.260 1.486 -1.541 0.471
H17 2.419 -0.566 0.800 0.004 0.014 -0.010
H18 1.929 -0.099 -0.827 -0.078 -0.035 0.013
H19 0.962 1.829 0.051 -0.005 0.004 -0.003
H20 2.345 1.711 0.881 -0.015 -0.015 0.024

## C=C/C=C/[C@H]1C[C@H]1OC

Energy above the relaxed shape: 2.420 eV

atom x y z Fx Fy Fz
C1 -2.265 0.329 -3.283 0.005 0.002 -0.021
C2 -1.187 0.097 -2.523 -0.034 -0.076 -0.005
C3 -1.245 -0.233 -1.111 0.057 -0.001 -0.082
C4 -0.154 -0.460 -0.363 -0.585 0.942 -0.238
C5 -0.188 -0.796 1.065 -1.858 2.324 -2.566
C6 0.934 -1.567 1.384 -3.693 -8.688 7.907
C7 0.947 -0.346 1.965 1.406 4.211 0.509
O8 2.009 0.351 1.407 -0.049 1.457 -0.042
C9 1.716 1.733 1.303 0.224 0.137 -0.032
H10 -3.263 0.277 -2.867 0.007 -0.003 0.000
H11 -2.173 0.571 -4.331 -0.003 0.015 0.001
H12 -0.198 0.154 -2.967 -0.005 0.001 -0.001
H13 -2.230 -0.296 -0.659 -0.010 0.012 0.005
H14 0.826 -0.394 -0.823 -0.005 -0.002 0.015
H15 -1.170 -0.827 1.517 0.150 -0.558 0.043
H16 0.527 -2.482 2.365 1.248 2.239 -2.687
H17 1.569 -2.143 0.901 3.011 -1.560 -2.884
H18 0.682 -0.035 2.972 0.161 -0.505 0.079
H19 1.524 2.165 2.290 -0.005 0.003 -0.001
H20 2.588 2.211 0.867 -0.012 0.060 0.006
H21 0.846 1.901 0.665 -0.008 -0.010 -0.008

## CN(C)[C@H](CC=O)CC(N)=O

Energy above the relaxed shape: 1.589 eV

atom x y z Fx Fy Fz
C1 -1.484 -1.365 1.123 -0.078 5.593 -2.291
N2 -0.192 -0.911 0.438 -1.773 -6.679 0.511
C3 -0.044 -1.925 -0.652 4.603 -1.145 3.270
C4 -0.153 0.363 -0.033 -0.122 3.695 0.015
C5 -1.050 0.640 -1.203 1.079 1.408 -2.957
C6 -1.383 2.159 -1.374 -2.080 -2.353 -2.185
O7 -1.227 3.023 -0.584 0.669 1.052 1.097
C8 1.292 0.884 -0.288 -1.150 -1.197 -0.686
C9 2.210 0.953 0.872 1.995 3.624 -2.816
N10 2.014 0.093 1.783 -0.530 -4.646 5.099
O11 3.126 1.803 0.864 -0.993 -0.932 0.328
H12 -1.630 -0.636 1.909 -0.280 0.089 0.366
H13 -2.377 -1.261 0.433 0.892 -0.326 0.589
H14 -1.452 -2.278 1.532 0.615 -3.435 1.102
H15 0.940 -1.715 -1.126 -0.615 -0.317 0.022
H16 -0.748 -1.989 -1.380 -2.509 0.178 -1.896
H17 0.078 -2.962 -0.150 -0.301 1.649 -0.847
H18 -0.547 0.973 0.775 -0.019 0.448 0.260
H19 -0.526 0.376 -2.220 -0.825 0.314 1.689
H20 -1.996 0.090 -1.248 0.062 0.154 0.289
H21 -2.007 2.336 -2.351 1.053 -0.026 1.115
H22 1.740 0.247 -1.044 0.259 -0.219 -0.137
H23 1.276 1.848 -0.723 -0.222 1.044 -0.334
H24 2.636 0.086 2.624 -0.804 0.154 -1.402
H25 1.320 -0.715 1.685 1.075 1.872 -0.199